**Calculated electron affinities of radicals (isolated molecules, 298.15 K, from a machine-learned potential, ±0.5 kcal/mol)**

radical,anion,electron affinity (kcal/mol)
C=CC(C)O[C](OC(=O)c1cc(SC)nc(C(C)C)n1)C(N)=O,C=CC(C)O[C-](OC(=O)c1cc(SC)nc(C(C)C)n1)C(N)=O,39.3
C=CC(C)OC(OC(=O)c1cc(SC)nc(C(C)C)n1)C([NH])=O,C=CC(C)OC(OC(=O)c1cc(SC)nc(C(C)C)n1)C([NH-])=O,77.6
C=CC1=N[N]C(NC(C)=O)=N1,C=Cc1n[n-]c(NC(C)=O)n1,74.6
C=Cc1n[nH]c([N]C(C)=O)n1,C=Cc1n[nH]c([N-]C(C)=O)n1,78.3
[CH2]C(=O)Nc1nc(C=C)n[nH]1,C=Cc1n[nH]c(NC([CH2-])=O)n1,57.8